# Reaction energies (calculated, isolated molecules, 298.15 K, ±3 kJ/mol)

reaction	type	reaction enthalpy (kJ/mol)
C=CCN + NC(Cl)C(=O)O ⇌ C=CCNC(=O)C(N)Cl + water, O	reverse of the hydrolysis of the C(=O)-N bond	-34.8
propene, C=CC + CNC(=O)C(N)Cl ⇌ C=CCNC(=O)C(N)Cl + methane, C	reverse of the exchange of groups with methane	-14.2
CC(O)CNC(=O)C(N)F ⇌ C=CCNC(=O)C(N)F + water, O	reverse of the addition of water to the C=C bond	60.4
NC(F)C(=O)NCCCO ⇌ C=CCNC(=O)C(N)F + water, O	reverse of the addition of water to the C=C bond	55.8
CC(Br)CNC(=O)C(N)N ⇌ C=CCNC(=O)C(N)N + hydrogen bromide, Br	reverse of the addition of hydrogen bromide to the C=C bond	90.1
ethylene, C=C + CCNC(=O)C(N)N ⇌ C=CCNC(=O)C(N)N + methane, C	reverse of the exchange of groups with methane	-17.5
C=CCN + CN(C)C(N)C(=O)O ⇌ C=CCNC(=O)C(N)N(C)C + water, O	reverse of the hydrolysis of the C(=O)-N bond	-43.2
CN(C)C(N)C(=O)NCCCCl ⇌ C=CCNC(=O)C(N)N(C)C + hydrogen chloride, Cl	reverse of the addition of hydrogen chloride to the C=C bond	62.5
CC(Br)CNC(=O)C(N)O ⇌ C=CCNC(=O)C(N)O + hydrogen bromide, Br	reverse of the addition of hydrogen bromide to the C=C bond	89.6
NC(O)C(=O)NCCCCl ⇌ C=CCNC(=O)C(N)O + hydrogen chloride, Cl	reverse of the addition of hydrogen chloride to the C=C bond	68.5
CC(=O)OC(N)C(=O)NCC(Br)CBr ⇌ C=CCNC(=O)C(N)OC(C)=O + bromine, BrBr	reverse of the addition of bromine to the C=C bond	117.8
CC(=O)OC(N)C(=O)NCCCO ⇌ C=CCNC(=O)C(N)OC(C)=O + water, O	reverse of the addition of water to the C=C bond	38.6
CS(=O)(=O)C(N)C(=O)NCCCCl ⇌ C=CCNC(=O)C(N)S(C)(=O)=O + hydrogen chloride, Cl	reverse of the addition of hydrogen chloride to the C=C bond	64.2
C=CC(Cl)NC(=O)C(N)S(C)(=O)=O + hydrogen chloride, Cl ⇌ C=CCNC(=O)C(N)S(C)(=O)=O + chlorine, ClCl	reverse of the chlorination of a saturated carbon	121.1
NC(C(=O)NCCCO)[N+](=O)[O-] ⇌ C=CCNC(=O)C(N)[N+](=O)[O-] + water, O	reverse of the addition of water to the C=C bond	49.1
C=CCNC(=O)C(N)N + 2 water, O ⇌ C=CCNC(=O)C(N)[N+](=O)[O-] + 3 hydrogen, [H][H]	reverse of the reduction of the nitro group with hydrogen	448.5
NC(C(=O)NCC(Br)CBr)c1ccccc1 ⇌ C=CCNC(=O)C(N)c1ccccc1 + bromine, BrBr	reverse of the addition of bromine to the C=C bond	131.6
CC(O)CNC(=O)C(N)c1ccccc1 ⇌ C=CCNC(=O)C(N)c1ccccc1 + water, O	reverse of the addition of water to the C=C bond	57.8
ethylene, C=C + CCNC(=O)CN ⇌ C=CCNC(=O)CN + methane, C	reverse of the exchange of groups with methane	-17.8
NCC(=O)NCC(Br)CBr ⇌ C=CCNC(=O)CN + bromine, BrBr	reverse of the addition of bromine to the C=C bond	127.8
CC#CC(N)(Cl)C(=O)NCC1CCC1 + hydrogen chloride, Cl ⇌ CC#CC(N)C(=O)NCC1CCC1 + chlorine, ClCl	reverse of the chlorination of a saturated carbon	120.0
CC#CC(N)C(=O)NCC(C)CC ⇌ CC#CC(N)C(=O)NCC1CCC1 + hydrogen, [H][H]	reverse of the opening of the four-membered ring with hydrogen	150.0
CC#CCNC(=O)C(N)Cl + hydrogen chloride, Cl ⇌ CC#CCNC(=O)CN + chlorine, ClCl	reverse of the chlorination of a saturated carbon	132.0
CC=CCNC(=O)CN ⇌ CC#CCNC(=O)CN + hydrogen, [H][H]	reverse of the hydrogenation of the C#C bond to C=C	168.4